# Dissociation curves, calculated (isolated molecules, molecules kept rigid in the shapes that they have in contact, zero with the same shapes far apart, ±0.4 kJ/mol)

## BC[S@@](C)=O and bromomethane, CBr, H···Br

distance (Å)	energy (kJ/mol)
2.59	-14
2.79	-24
2.99	-26
3.19	-24
3.39	-22
3.69	-17
3.99	-13
4.49	-9
4.99	-6
5.99	-3
6.99	-2
8.99	-1

## hydrogen bromide, Br and hydrogen cyanide, C#N, Br···N

distance (Å)	energy (kJ/mol)
3.16	-8
3.36	-15
3.56	-16
3.76	-15
3.96	-14
4.26	-11
4.56	-8
5.06	-5
5.56	-3
6.56	-2
7.56	-1
9.56	0

## chloromethane, CCl and aniline, Nc1ccccc1, Cl···N

distance (Å)	energy (kJ/mol)
3.10	-11
3.30	-18
3.50	-19
3.70	-18
3.90	-16
4.20	-13
4.50	-10
5.00	-6
5.50	-4
6.50	-2
7.50	-1
9.50	0

## CSC[C@@H]1CO1 and methane, C, S···H

distance (Å)	energy (kJ/mol)
2.57	-3
2.77	-7
2.97	-8
3.17	-7
3.37	-6
3.67	-5
3.97	-4
4.47	-2
4.97	-1
5.97	0
6.97	0
8.97	0